Isomers (computed, gas phase, 298.15 K)

**C18H31NS (±0.3 kcal/mol)**

isomer: enthalpy above the lowest of these (kcal/mol)
C[C@@H]([C@@H]1CNC[C@@H]2CCS[C@@H]21)[C@@]12CCCC[C@@H]1CCC2: 0.0
C[C@@H]([C@@H]1CNC[C@H]2CCS[C@H]21)[C@]12CCCC[C@H]1CCC2: 2.2
C[C@@H]([C@@H]1CNC[C@@H]2CCS[C@H]21)[C@@]12CCCC[C@H]1CCC2: 6.0
C[C@@H]([C@@H]1CNC[C@H]2CCS[C@@H]21)[C@]12CCCC[C@@H]1CCC2: 13.5

**C15H17N3 (±0.8 kcal/mol)**

C(=N\[C@@H]1CCCNC1)/c1cccc2ncccc12: 0.0
c1ccc2c(/N=N/C3CCCCC3)ccnc2c1: 10.5
N[C@@H]1CC[C@H](/N=N/c2ccc3ccccc3c2)C1: 11.9

**C17H27NO2S (±0.3 kcal/mol)**

CC(C)(C)N1C[C@@H](Cc2ccccc2)CC[C@H]1S(C)(=O)=O: 0.0
CC(C)(C)N1C[C@@H](Cc2ccccc2)CC[C@@H]1S(C)(=O)=O: 3.1

**C5H8ClNO (±0.18 kcal/mol)**

O/N=C(\Cl)CC1CC1: 0.0
O/N=C(/Cl)CC1CC1: 2.3

**C9H14O (±0.2 kcal/mol)**

C1CC[C@@H]2[C@@H](C1)C[C@@H]1O[C@H]21: 0.0
C1CC[C@@H]2[C@@H](C1)C[C@H]1O[C@@H]21: 4.0

**C13H21F2N3O2 (±0.3 kcal/mol)**

C#C[C@@H]1CN[C@@H]2OCC[C@]2(NN)C[C@]1(OCC)C(F)F: 0.0
C#C[C@@H]1CN[C@@H]2OCC[C@]2(NN)C[C@@]1(OCC)C(F)F: 2.9
C#C[C@@H]1CN[C@@H]2OCC[C@@]2(NN)C[C@@]1(OCC)C(F)F: 4.7
C#C[C@@H]1CN[C@@H]2OCC[C@@]2(NN)C[C@]1(OCC)C(F)F: 9.1